Calculated conformers (gas phase, atoms numbered as in the SMILES, hydrogens last, machine-learned potential, ±0.4 kJ/mol)

**NN[C@@H]1C[C@@H]2[C@H](N1)OCN[C@@H]2/C=N/O**

conformer	shape	relative energy (kJ/mol)
1	H15-N1-N2-C3 -87°; N1-N2-C3-C4 69°; N10-C11-C12-N13 123°; C12-N13-O14-H29 -180°; C4 on C5 axial; N7 on C6 equatorial; C12 on C11 equatorial	0.0
2	H15-N1-N2-C3 87°; N1-N2-C3-C4 -64°; N10-C11-C12-N13 -140°; C12-N13-O14-H29 180°; C4 on C5 axial; N7 on C6 equatorial; C12 on C11 equatorial	2.5
3	H15-N1-N2-C3 160°; N1-N2-C3-C4 175°; N10-C11-C12-N13 121°; C12-N13-O14-H29 180°; C4 on C5 axial; N7 on C6 equatorial; C12 on C11 equatorial	3.1
4	H15-N1-N2-C3 -36°; N1-N2-C3-C4 166°; N10-C11-C12-N13 123°; C12-N13-O14-H29 -180°; C4 on C5 axial; N7 on C6 equatorial; C12 on C11 equatorial	4.0
5	H15-N1-N2-C3 89°; N1-N2-C3-C4 -63°; N10-C11-C12-N13 125°; C12-N13-O14-H29 178°; C4 on C5 axial; N7 on C6 equatorial; C12 on C11 equatorial	5.6

**NN[C@@H]1C[C@@H]2[C@@H](Cl)CC[C@H]2S1**

conformer	shape	relative energy (kJ/mol)
1	H12-N1-N2-C3 33°; N1-N2-C3-C4 71°	0.0
2	H12-N1-N2-C3 79°; N1-N2-C3-C4 177°	1.4
3	H12-N1-N2-C3 -83°; N1-N2-C3-C4 -178°	2.2
4	H12-N1-N2-C3 34°; N1-N2-C3-C4 -171°	11.6
5	H12-N1-N2-C3 88°; N1-N2-C3-C4 -62°	16.1

**NN[C@@H]1C[C@H]2[C@H](CC[C@@H]2Cl)S1**

conformer	shape	relative energy (kJ/mol)
1	H12-N1-N2-C3 -33°; N1-N2-C3-C4 179°	0.0
2	H12-N1-N2-C3 -84°; N1-N2-C3-C4 -176°	1.5
3	H12-N1-N2-C3 -160°; N1-N2-C3-C4 61°	2.3
4	H12-N1-N2-C3 31°; N1-N2-C3-C4 67°	3.3
5	H12-N1-N2-C3 -83°; N1-N2-C3-C4 69°	6.4

**NN[C@@H]1C[C@@H]2CC[C@H]2S[C@@H]1[N+](=O)[O-]**

conformer	shape	relative energy (kJ/mol)
1	H14-N1-N2-C3 94°; N1-N2-C3-C4 -161°; S9-C10-N11-O12 110°; N2 on C3 equatorial; C6 on C5 equatorial; C7 on C8 equatorial; N11 on C10 axial	0.0
2	H14-N1-N2-C3 31°; N1-N2-C3-C4 -163°; S9-C10-N11-O12 118°; N2 on C3 equatorial; C6 on C5 equatorial; C7 on C8 equatorial; N11 on C10 axial	0.6
3	H14-N1-N2-C3 -149°; N1-N2-C3-C4 -69°; S9-C10-N11-O12 87°; N2 on C3 equatorial; C6 on C5 equatorial; C7 on C8 equatorial; N11 on C10 axial	4.4
4	H14-N1-N2-C3 76°; N1-N2-C3-C4 -177°; S9-C10-N11-O12 114°; N2 on C3 equatorial; C6 on C5 equatorial; C7 on C8 equatorial; N11 on C10 axial	4.6
5	H14-N1-N2-C3 34°; N1-N2-C3-C4 -70°; S9-C10-N11-O12 88°; N2 on C3 equatorial; C6 on C5 equatorial; C7 on C8 equatorial; N11 on C10 axial	8.0